Reaction enthalpies from bond strengths (computed, isolated molecules, 298.15 K, bond dissociation enthalpies in kJ/mol, ±2 kJ/mol)

CP(C)CCC#N + hydrogen fluoride, F -> CP(C)C(F)CC#N + hydrogen, [H][H]
Broken: C-H in CP(C)CCC#N 404.4, F-H in hydrogen fluoride, F 570.3
Formed: C-F in CP(C)C(F)CC#N 448.2, H-H in hydrogen, [H][H] 435.4
ΔH = 974.7 - 883.6 = 91.1 kJ/mol

CS(=O)(=O)CC(C#N)C1CCC1 + methane, C -> CC(C#N)C1CCC1 + dimethyl sulfone, CS(C)(=O)=O
Broken: C-C in CS(=O)(=O)CC(C#N)C1CCC1 347.5, C-H in methane, C 438.0
Formed: C-C in CC(C#N)C1CCC1 341.5, C-H in dimethyl sulfone, CS(C)(=O)=O 437.7
ΔH = 785.5 - 779.2 = 6.3 kJ/mol